Computed reaction energies (isolated molecules, 298.15 K, ±2 kJ/mol):

| reaction | ΔH (kJ/mol) |
| --- | --- |
| C#CCC1COO1 + ClCl = C#CCC1OOC1Cl + Cl | -133 |
| C#CCC1COO1 + ClCl = C#CCC1(Cl)COO1 + Cl | -133 |
| C#CCC1COO1 + C = C#C + CCC1COO1 | 26 |
| C#CCC1COO1 + C = C#CC + CC1COO1 | 5 |
| C1CC(C2COO2)C1 + ClCl = ClC1(C2CCC2)COO1 + Cl | -142 |
| C1CC(C2COO2)C1 + [H][H] = CCCCC1COO1 | -141 |
| C1CC(C2COO2)C1 + [H][H] = CCC(C)C1COO1 | -148 |
| C1CC(C2COO2)C1 + ClCl = ClC1(C2COO2)CCC1 + Cl | -140 |
| C1CC1C1COO1 + [H][H] = CCCC1COO1 | -150 |
| C1CC1C1COO1 + ClCl = ClC1CC1C1COO1 + Cl | -114 |
| C1CC1C1COO1 + ClCl = ClC1(C2CC2)COO1 + Cl | -138 |
| C1CC1C1COO1 + [H][H] = CC(C)C1COO1 | -158 |
| C1COO1 + ClCl = ClC1COO1 + Cl | -134 |